**Bonds broken and formed (calculated, gas phase, 298.15 K, bond dissociation enthalpies in kcal/mol, ±0.6 kcal/mol)**

C=CCC(=O)Nc1cccc(O)c1 + hydrogen sulfide, S → C=CCS + O=CNc1cccc(O)c1
Broken: C-C in C=CCC(=O)Nc1cccc(O)c1 73.7, S-H in hydrogen sulfide, S 90.9
Formed: C-S in C=CCS 60.4, C-H in O=CNc1cccc(O)c1 94.1
ΔH = 164.6 - 154.5 = 10.1 kcal/mol

C=CCC(=O)Nc1cccc(OC)c1 + hydrogen chloride, Cl → C=CC(Cl)C(=O)Nc1cccc(OC)c1 + hydrogen, [H][H]
Broken: C-H in C=CCC(=O)Nc1cccc(OC)c1 85.3, Cl-H in hydrogen chloride, Cl 103.0
Formed: C-Cl in C=CC(Cl)C(=O)Nc1cccc(OC)c1 67.7, H-H in hydrogen, [H][H] 104.1
ΔH = 188.3 - 171.8 = 16.5 kcal/mol

C=CCC(=O)Nc1ccccc1 + hydrogen chloride, Cl → vinyl chloride, C=CCl + acetamidobenzene, CC(=O)Nc1ccccc1
Broken: C-C in C=CCC(=O)Nc1ccccc1 97.2, Cl-H in hydrogen chloride, Cl 103.0
Formed: C-Cl in vinyl chloride, C=CCl 94.6, C-H in acetamidobenzene, CC(=O)Nc1ccccc1 97.9
ΔH = 200.2 - 192.5 = 7.7 kcal/mol